Bond dissociation enthalpies (calculated, gas phase, 298.15 K, ±0.02 eV)

**COC1CCC(N(C)C)CC1N**

| bond | radicals formed | bond dissociation enthalpy (eV) |
| --- | --- | --- |
| C-N | C[N]C1CCC(OC)C(N)C1 + methyl radical, [CH3] | 3.327 |
| C-N | COC1CC[CH]CC1N + C[N]C | 3.357 |
| C-O | methyl radical, [CH3] + CN(C)C1CCC([O])C(N)C1 | 3.600 |
| C-N | COC1[CH]CC(N(C)C)CC1 + amino radical, [NH2] | 3.813 |
| C-O | methoxy radical, C[O] + CN(C)C1CC[CH]C(N)C1 | 3.820 |
| C-H | COC1CCC(N(C)C)C[C]1N + hydrogen atom, [H] | 3.957 |
| C-H | [CH2]N(C)C1CCC(OC)C(N)C1 + hydrogen atom, [H] | 3.960 |
| C-H | COC1CC[C](N(C)C)CC1N + hydrogen atom, [H] | 3.992 |
| C-H | [CH2]OC1CCC(N(C)C)CC1N + hydrogen atom, [H] | 4.138 |
| C-H | CO[C]1CCC(N(C)C)CC1N + hydrogen atom, [H] | 4.151 |
| C-H | COC1C[CH]C(N(C)C)CC1N + hydrogen atom, [H] | 4.283 |
| C-H | COC1CCC(N(C)C)[CH]C1N + hydrogen atom, [H] | 4.293 |
| C-H | COC1[CH]CC(N(C)C)CC1N + hydrogen atom, [H] | 4.315 |
| N-H | COC1CCC(N(C)C)CC1[NH] + hydrogen atom, [H] | 4.374 |

**COC1CCC(N)CC1S(C)(=O)=O**

| bond | radicals formed | bond dissociation enthalpy (eV) |
| --- | --- | --- |
| C-S | COC1CCC(N)CC1[S](=O)=O + methyl radical, [CH3] | 3.089 |
| C-S | COC1[CH]CC(N)CC1 + C[S](=O)=O | 3.182 |
| C-O | methyl radical, [CH3] + CS(=O)(=O)C1CC(N)CCC1[O] | 3.680 |
| C-N | COC1CC[CH]CC1S(C)(=O)=O + amino radical, [NH2] | 3.778 |
| C-O | methoxy radical, C[O] + CS(=O)(=O)C1[CH]CCC(N)C1 | 3.792 |
| C-H | COC1CC[C](N)CC1S(C)(=O)=O + hydrogen atom, [H] | 3.965 |
| C-H | CO[C]1CCC(N)CC1S(C)(=O)=O + hydrogen atom, [H] | 4.089 |
| C-H | [CH2]OC1CCC(N)CC1S(C)(=O)=O + hydrogen atom, [H] | 4.190 |
| C-H | COC1CCC(N)C[C]1S(C)(=O)=O + hydrogen atom, [H] | 4.325 |
| C-H | COC1[CH]CC(N)CC1S(C)(=O)=O + hydrogen atom, [H] | 4.337 |
| C-H | COC1C[CH]C(N)CC1S(C)(=O)=O + hydrogen atom, [H] | 4.344 |
| C-H | COC1CCC(N)[CH]C1S(C)(=O)=O + hydrogen atom, [H] | 4.370 |
| N-H | COC1CCC([NH])CC1S(C)(=O)=O + hydrogen atom, [H] | 4.399 |
| C-H | [CH2]S(=O)(=O)C1CC(N)CCC1OC + hydrogen atom, [H] | 4.535 |

**COC1CCC(NC(C)=O)C(C=O)C1**

| bond | radicals formed | bond dissociation enthalpy (eV) |
| --- | --- | --- |
| C-O | methyl radical, [CH3] + CC(=O)NC1CCC([O])CC1C=O | 3.665 |
| C-C | COC1C[CH]C(NC(C)=O)CC1 + formyl radical, [CH]=O | 3.700 |
| C-O | methoxy radical, C[O] + CC(=O)NC1CC[CH]CC1C=O | 3.815 |
| C-H | COC1CCC(NC(C)=O)[C](C=O)C1 + hydrogen atom, [H] | 3.851 |
| C-C | COC1CCC(N[C]=O)C(C=O)C1 + methyl radical, [CH3] | 3.918 |
| C-H | COC1CCC(NC(C)=O)C([C]=O)C1 + hydrogen atom, [H] | 3.937 |
| C-H | CO[C]1CCC(NC(C)=O)C(C=O)C1 + hydrogen atom, [H] | 4.165 |
| C-H | COC1CC[C](NC(C)=O)C(C=O)C1 + hydrogen atom, [H] | 4.180 |
| C-H | [CH2]OC1CCC(NC(C)=O)C(C=O)C1 + hydrogen atom, [H] | 4.236 |
| C-N | COC1CC[CH]C(C=O)C1 + CC([NH])=O | 4.265 |
| C-N | COC1CCC([NH])C(C=O)C1 + acetyl radical, C[C]=O | 4.295 |
| C-H | COC1[CH]CC(NC(C)=O)C(C=O)C1 + hydrogen atom, [H] | 4.310 |
| C-H | [CH2]C(=O)NC1CCC(OC)CC1C=O + hydrogen atom, [H] | 4.363 |
| C-H | COC1C[CH]C(NC(C)=O)C(C=O)C1 + hydrogen atom, [H] | 4.403 |
| C-H | COC1[CH]C(C=O)C(NC(C)=O)CC1 + hydrogen atom, [H] | 4.428 |
| N-H | COC1CCC([N]C(C)=O)C(C=O)C1 + hydrogen atom, [H] | 4.735 |

**COC1CCC(NC(C)=O)CC1S**

| bond | radicals formed | bond dissociation enthalpy (eV) |
| --- | --- | --- |
| C-S | COC1[CH]CC(NC(C)=O)CC1 + sulfanyl radical, [SH] | 3.263 |
| C-O | methyl radical, [CH3] + CC(=O)NC1CCC([O])C(S)C1 | 3.651 |
| C-O | methoxy radical, C[O] + CC(=O)NC1CC[CH]C(S)C1 | 3.795 |
| S-H | COC1CCC(NC(C)=O)CC1[S] + hydrogen atom, [H] | 3.822 |
| C-C | COC1CCC(N[C]=O)CC1S + methyl radical, [CH3] | 3.833 |
| C-H | COC1CCC(NC(C)=O)C[C]1S + hydrogen atom, [H] | 3.961 |
| C-H | CO[C]1CCC(NC(C)=O)CC1S + hydrogen atom, [H] | 4.050 |
| C-H | COC1CC[C](NC(C)=O)CC1S + hydrogen atom, [H] | 4.130 |
| C-N | COC1CC[CH]CC1S + CC([NH])=O | 4.175 |
| C-H | [CH2]OC1CCC(NC(C)=O)CC1S + hydrogen atom, [H] | 4.187 |
| C-N | COC1CCC([NH])CC1S + acetyl radical, C[C]=O | 4.203 |
| C-H | [CH2]C(=O)NC1CCC(OC)C(S)C1 + hydrogen atom, [H] | 4.257 |
| C-H | COC1[CH]CC(NC(C)=O)CC1S + hydrogen atom, [H] | 4.317 |
| C-H | COC1CCC(NC(C)=O)[CH]C1S + hydrogen atom, [H] | 4.331 |
| C-H | COC1C[CH]C(NC(C)=O)CC1S + hydrogen atom, [H] | 4.352 |
| N-H | COC1CCC([N]C(C)=O)CC1S + hydrogen atom, [H] | 4.655 |

**COC1CCC(O)C(C)C1**

| bond | radicals formed | bond dissociation enthalpy (eV) |
| --- | --- | --- |
| C-O | methyl radical, [CH3] + CC1CC([O])CCC1O | 3.622 |
| C-O | methoxy radical, C[O] + CC1C[CH]CCC1O | 3.750 |
| C-C | COC1C[CH]C(O)CC1 + methyl radical, [CH3] | 3.890 |
| C-H | COC1CC[C](O)C(C)C1 + hydrogen atom, [H] | 4.104 |
| C-H | [CH2]OC1CCC(O)C(C)C1 + hydrogen atom, [H] | 4.126 |
| C-H | CO[C]1CCC(O)C(C)C1 + hydrogen atom, [H] | 4.126 |
| C-O | COC1CC[CH]C(C)C1 + hydroxyl radical, [OH] | 4.163 |
| C-H | COC1CCC(O)[C](C)C1 + hydrogen atom, [H] | 4.247 |
| C-H | COC1[CH]C(C)C(O)CC1 + hydrogen atom, [H] | 4.306 |
| C-H | COC1C[CH]C(O)C(C)C1 + hydrogen atom, [H] | 4.316 |
| C-H | COC1[CH]CC(O)C(C)C1 + hydrogen atom, [H] | 4.327 |
| C-H | [CH2]C1CC(OC)CCC1O + hydrogen atom, [H] | 4.376 |
| O-H | COC1CCC([O])C(C)C1 + hydrogen atom, [H] | 4.576 |

**COC1CCC(O)CC1NC(C)=O**

| bond | radicals formed | bond dissociation enthalpy (eV) |
| --- | --- | --- |
| C-O | methyl radical, [CH3] + CC(=O)NC1CC(O)CCC1[O] | 3.649 |
| C-C | COC1CCC(O)CC1N[C]=O + methyl radical, [CH3] | 3.829 |
| C-O | methoxy radical, C[O] + CC(=O)NC1[CH]CCC(O)C1 | 3.845 |
| C-H | COC1CC[C](O)CC1NC(C)=O + hydrogen atom, [H] | 4.125 |
| C-H | COC1CCC(O)C[C]1NC(C)=O + hydrogen atom, [H] | 4.151 |
| C-H | [CH2]OC1CCC(O)CC1NC(C)=O + hydrogen atom, [H] | 4.154 |
| C-H | CO[C]1CCC(O)CC1NC(C)=O + hydrogen atom, [H] | 4.164 |
| C-O | COC1CC[CH]CC1NC(C)=O + hydroxyl radical, [OH] | 4.177 |
| C-N | COC1CCC(O)CC1[NH] + acetyl radical, C[C]=O | 4.251 |
| C-N | COC1[CH]CC(O)CC1 + CC([NH])=O | 4.272 |
| C-H | [CH2]C(=O)NC1CC(O)CCC1OC + hydrogen atom, [H] | 4.287 |
| C-H | COC1[CH]CC(O)CC1NC(C)=O + hydrogen atom, [H] | 4.325 |
| C-H | COC1CCC(O)[CH]C1NC(C)=O + hydrogen atom, [H] | 4.387 |
| C-H | COC1C[CH]C(O)CC1NC(C)=O + hydrogen atom, [H] | 4.395 |
| O-H | COC1CCC([O])CC1NC(C)=O + hydrogen atom, [H] | 4.592 |
| N-H | COC1CCC(O)CC1[N]C(C)=O + hydrogen atom, [H] | 4.743 |

**COC1CCC(S(C)(=O)=O)C([N+](=O)[O-])C1**

| bond | radicals formed | bond dissociation enthalpy (eV) |
| --- | --- | --- |
| C-N | COC1C[CH]C(S(C)(=O)=O)CC1 + O=[N+][O-] | 2.596 |
| C-S | COC1CC[CH]C([N+](=O)[O-])C1 + C[S](=O)=O | 3.030 |
| C-S | COC1CCC([S](=O)=O)C([N+](=O)[O-])C1 + methyl radical, [CH3] | 3.111 |
| C-O | methyl radical, [CH3] + CS(=O)(=O)C1CCC([O])CC1[N+](=O)[O-] | 3.723 |
| C-O | methoxy radical, C[O] + CS(=O)(=O)C1CC[CH]CC1[N+](=O)[O-] | 3.777 |
| C-H | COC1CCC(S(C)(=O)=O)[C]([N+](=O)[O-])C1 + hydrogen atom, [H] | 3.963 |
| C-H | COC1CC[C](S(C)(=O)=O)C([N+](=O)[O-])C1 + hydrogen atom, [H] | 4.124 |
| C-H | CO[C]1CCC(S(C)(=O)=O)C([N+](=O)[O-])C1 + hydrogen atom, [H] | 4.167 |
| C-H | [CH2]OC1CCC(S(C)(=O)=O)C([N+](=O)[O-])C1 + hydrogen atom, [H] | 4.201 |
| C-H | COC1C[CH]C(S(C)(=O)=O)C([N+](=O)[O-])C1 + hydrogen atom, [H] | 4.247 |
| C-H | COC1[CH]CC(S(C)(=O)=O)C([N+](=O)[O-])C1 + hydrogen atom, [H] | 4.398 |
| C-H | COC1[CH]C([N+](=O)[O-])C(S(C)(=O)=O)CC1 + hydrogen atom, [H] | 4.411 |
| C-H | [CH2]S(=O)(=O)C1CCC(OC)CC1[N+](=O)[O-] + hydrogen atom, [H] | 4.543 |

**COC1CCC(S)C(NC(C)=O)C1**

| bond | radicals formed | bond dissociation enthalpy (eV) |
| --- | --- | --- |
| C-S | COC1CC[CH]C(NC(C)=O)C1 + sulfanyl radical, [SH] | 3.302 |
| C-O | methyl radical, [CH3] + CC(=O)NC1CC([O])CCC1S | 3.670 |
| S-H | COC1CCC([S])C(NC(C)=O)C1 + hydrogen atom, [H] | 3.782 |
| C-O | methoxy radical, C[O] + CC(=O)NC1C[CH]CCC1S | 3.819 |
| C-C | COC1CCC(S)C(N[C]=O)C1 + methyl radical, [CH3] | 3.834 |
| C-H | COC1CC[C](S)C(NC(C)=O)C1 + hydrogen atom, [H] | 4.021 |
| C-H | COC1CCC(S)[C](NC(C)=O)C1 + hydrogen atom, [H] | 4.106 |
| C-H | [CH2]OC1CCC(S)C(NC(C)=O)C1 + hydrogen atom, [H] | 4.157 |
| C-H | CO[C]1CCC(S)C(NC(C)=O)C1 + hydrogen atom, [H] | 4.167 |
| C-N | COC1C[CH]C(S)CC1 + CC([NH])=O | 4.244 |
| C-N | COC1CCC(S)C([NH])C1 + acetyl radical, C[C]=O | 4.247 |
| C-H | COC1C[CH]C(S)C(NC(C)=O)C1 + hydrogen atom, [H] | 4.274 |
| C-H | [CH2]C(=O)NC1CC(OC)CCC1S + hydrogen atom, [H] | 4.291 |
| C-H | COC1[CH]CC(S)C(NC(C)=O)C1 + hydrogen atom, [H] | 4.304 |
| C-H | COC1[CH]C(NC(C)=O)C(S)CC1 + hydrogen atom, [H] | 4.366 |
| N-H | COC1CCC(S)C([N]C(C)=O)C1 + hydrogen atom, [H] | 4.759 |